Reaction energies, calculated (isolated molecules, 298.15 K, machine-learned potential, ±0.7 kcal/mol)

reaction: heat of reaction (kcal/mol)
- CN(C)c1nc(Br)co1 + ClCl = CN(C)c1nc(Br)c(Cl)o1 + Cl: -25.0
- CN(C)c1nc(Br)co1 + O[N+](=O)[O-] = CN(C)c1nc(Br)c([N+](=O)[O-])o1 + O: -23.7